## Computed acidities (gas phase, 298.15 K, ±2 kJ/mol)

### NC(=O)CC=Cc1cccc(C(N)=O)c1

| ion formed | atom | deprotonation enthalpy (kJ/mol) |
| --- | --- | --- |
| [NH-]C(=O)CC=Cc1cccc(C(N)=O)c1 | N | 1432 |
| NC(=O)[CH-]C=Cc1cccc(C(N)=O)c1 | C | 1455 |
| [NH-]C(=O)c1cccc(C=CCC(N)=O)c1 | N | 1468 |

### NC(=O)CC=Cc1cccc(CO)c1

| ion formed | atom | deprotonation enthalpy (kJ/mol) |
| --- | --- | --- |
| NC(=O)[CH-]C=Cc1cccc(CO)c1 | C | 1457 |
| [NH-]C(=O)CC=Cc1cccc(CO)c1 | N | 1467 |
| NC(=O)CC=Cc1cccc(C[O-])c1 | O | 1467 |

### NC(=O)CC=Cc1cccc(N)c1

| ion formed | atom | deprotonation enthalpy (kJ/mol) |
| --- | --- | --- |
| NC(=O)[CH-]C=Cc1cccc(N)c1 | C | 1468 |
| [NH-]C(=O)CC=Cc1cccc(N)c1 | N | 1483 |
| [NH-]c1cccc(C=CCC(N)=O)c1 | N | 1503 |

### NC(=O)CC=Cc1cccc(O)c1

| ion formed | atom | deprotonation enthalpy (kJ/mol) |
| --- | --- | --- |
| NC(=O)CC=Cc1cccc([O-])c1 | O | 1426 |
| NC(=O)[CH-]C=Cc1cccc(O)c1 | C | 1455 |
| [NH-]C(=O)CC=Cc1cccc(O)c1 | N | 1467 |